## Electron affinities of radicals (computed, isolated molecules, 298.15 K, ±2 kJ/mol)

radical                     anion                        electron affinity (kJ/mol)
O=S(=O)([CH]O)NCC1CC1       O=S(=O)([CH-]O)NCC1CC1       152
[CH2]C(=O)NC1CC(=O)N(C)C1   [CH2-]C(=O)NC1CC(=O)N(C)C1   182
CC(=O)NC1[CH]C(=O)N(C)C1    CC(=O)NC1[CH-]C(=O)N(C)C1    197
[O]Cc1ccc([N+](=O)[O-])nn1  O=[N+]([O-])c1ccc(C[O-])nn1  282
CC(=O)[N]C1CC(=O)N(C)C1     CC(=O)[N-]C1CC(=O)N(C)C1     302
O=S(=O)(CO)[N]CC1CC1        O=S(=O)(CO)[N-]CC1CC1        316
[O]CS(=O)(=O)NCC1CC1        O=S(=O)(C[O-])NCC1CC1        320